## Electron affinities of radicals, calculated (gas phase, 298.15 K, from a machine-learned potential, ±0.7 kcal/mol)

radical: anion, electron affinity (kcal/mol)
CN(C)C1C([S])Cc2nc(C(F)F)[nH]c2CC1(F)C(=O)O: CN(C)C1C([S-])Cc2nc(C(F)F)[nH]c2CC1(F)C(=O)O, 66.9
CN(C)C1C(S)CC2=C(CC1(F)C(=O)O)[N]C(C(F)F)=N2: CN(C)C1C(S)Cc2nc(C(F)F)[n-]c2CC1(F)C(=O)O, 80.2
CN(C)C1C(S)Cc2nc(C(F)F)[nH]c2CC1(F)C([O])=O: CN(C)C1C(S)Cc2nc(C(F)F)[nH]c2CC1(F)C(=O)[O-], 88.0